# Conformers, computed (isolated molecules, atoms numbered as in the SMILES, hydrogens last, ±0.4 kJ/mol)

## CN[C@H]1C[C@H](Cc2nnno2)C[C@H]2CCCCC[C@]2(C(=O)O)S1

conformer: shape | relative energy (kJ/mol)
- 1: C1-N2-C3-C4 54°; C4-C5-C6-C7 176°; C5-C6-C7-N8 -82°; C18-C19-C20-O21 52°; C19-C20-O22-H47 -6°; hydrogen bond O22-H···N2 1.76 Å | 0.00
- 2: C1-N2-C3-C4 174°; C4-C5-C6-C7 177°; C5-C6-C7-N8 -63°; C18-C19-C20-O21 -17°; C19-C20-O22-H47 177° | 4.90
- 3: C1-N2-C3-C4 165°; C4-C5-C6-C7 178°; C5-C6-C7-N8 117°; C18-C19-C20-O21 112°; C19-C20-O22-H47 177° | 5.95
- 4: C1-N2-C3-C4 173°; C4-C5-C6-C7 64°; C5-C6-C7-N8 -121°; C18-C19-C20-O21 -18°; C19-C20-O22-H47 177° | 7.30
- 5: C1-N2-C3-C4 85°; C4-C5-C6-C7 67°; C5-C6-C7-N8 -104°; C18-C19-C20-O21 93°; C19-C20-O22-H47 175° | 8.78

## CN[C@H]1C[C@H](Cc2nnno2)C[C@H]2CCCCC[C@@]2(C(=O)O)S1

- 1: C1-N2-C3-C4 157°; C4-C5-C6-C7 167°; C5-C6-C7-N8 103°; C18-C19-C20-O21 -103°; C19-C20-O22-H47 9° | 0.00
- 2: C1-N2-C3-C4 -69°; C4-C5-C6-C7 171°; C5-C6-C7-N8 -62°; C18-C19-C20-O21 -109°; C19-C20-O22-H47 -176° | 4.14
- 3: C1-N2-C3-C4 169°; C4-C5-C6-C7 167°; C5-C6-C7-N8 103°; C18-C19-C20-O21 -140°; C19-C20-O22-H47 179° | 5.60
- 4: C1-N2-C3-C4 60°; C4-C5-C6-C7 54°; C5-C6-C7-N8 -112°; C18-C19-C20-O21 -103°; C19-C20-O22-H47 8° | 6.28
- 5: C1-N2-C3-C4 157°; C4-C5-C6-C7 168°; C5-C6-C7-N8 104°; C18-C19-C20-O21 -103°; C19-C20-O22-H47 10° | 12.65

## CN[C@H]1C[C@H](Cc2nnno2)C[C@@H]2CCCCC[C@@]2(C(=O)O)S1

- 1: C1-N2-C3-C4 169°; C4-C5-C6-C7 168°; C5-C6-C7-N8 -10°; C18-C19-C20-O21 -161°; C19-C20-O22-H47 175° | 0.00
- 2: C1-N2-C3-C4 170°; C4-C5-C6-C7 55°; C5-C6-C7-N8 -116°; C18-C19-C20-O21 -159°; C19-C20-O22-H47 175° | 3.50
- 3: C1-N2-C3-C4 168°; C4-C5-C6-C7 171°; C5-C6-C7-N8 116°; C18-C19-C20-O21 -152°; C19-C20-O22-H47 176° | 5.27
- 4: C1-N2-C3-C4 169°; C4-C5-C6-C7 173°; C5-C6-C7-N8 123°; C18-C19-C20-O21 28°; C19-C20-O22-H47 -179° | 13.93
- 5: C1-N2-C3-C4 168°; C4-C5-C6-C7 54°; C5-C6-C7-N8 -117°; C18-C19-C20-O21 -152°; C19-C20-O22-H47 176° | 18.76